Calculated reaction energies (gas phase, 298.15 K, from a machine-learned potential, ±4 kJ/mol)

| reaction | heat of reaction (kJ/mol) |
| --- | --- |
| C=CC(OC(C)=N)c1ccco1 + O[N+](=O)[O-] → C=CC(OC(C)=N)c1cc([N+](=O)[O-])co1 + O | -115.3 |
| C=CC(OC(C)=N)c1cccs1 + O → CC(=N)OC(c1cccs1)C(C)O | -63.7 |
| C#CC(C=C)OC(=O)CCC(C)=O + C=CC=C → C#CC(OC(=O)CCC(C)=O)C1CC=CCC1 | -180.7 |